## Calculated effects of one substituent (gas phase, 298.15 K, from a machine-learned potential, ±2 kJ/mol)

### Bond dissociation enthalpy

substituent	molecule	product	bond dissociation enthalpy (kJ/mol)
isopropyl	COc1cccc(C(=O)CC(C)C)c1	COc1cccc(C(=O)[CH]C(C)C)c1 + [H]	385.1
chloro	COc1cccc(C(=O)CCl)c1	COc1cccc(C(=O)[CH]Cl)c1 + [H]	376.7
cyano	COc1cccc(C(=O)CC#N)c1	COc1cccc(C(=O)[CH]C#N)c1 + [H]	377.0
cyclopropyl	COc1cccc(C(=O)CC2CC2)c1	COc1cccc(C(=O)[CH]C2CC2)c1 + [H]	370.9
methyl	CCC(=O)c1cccc(OC)c1	C[CH]C(=O)c1cccc(OC)c1 + [H]	383.1
hydroxy	COc1cccc(C(=O)CO)c1	COc1cccc(C(=O)[CH]O)c1 + [H]	337.3
H	COc1cccc(C(C)=O)c1	[CH2]C(=O)c1cccc(OC)c1 + [H]	404.4
trifluoromethyl	COc1cccc(C(=O)CC(F)(F)F)c1	COc1cccc(C(=O)[CH]C(F)(F)F)c1 + [H]	411.8

substituent	molecule	product	bond dissociation enthalpy (kJ/mol)
bromo	NC(CF)CBr	N[CH]CBr + [CH2]F	331.9
methylsulfonyl	CS(=O)(=O)CC(N)CF	CS(=O)(=O)C[CH]N + [CH2]F	338.2
methoxy	COCC(N)CF	COC[CH]N + [CH2]F	357.0
formyl	NC(CF)CC=O	N[CH]CC=O + [CH2]F	354.5
benzyl	NC(CF)CCc1ccccc1	N[CH]CCc1ccccc1 + [CH2]F	358.1
ethynyl	C#CCC(N)CF	C#CC[CH]N + [CH2]F	359.2
nitro	NC(CF)C[N+](=O)[O-]	N[CH]C[N+](=O)[O-] + [CH2]F	342.9
vinyl	C=CCC(N)CF	C=CC[CH]N + [CH2]F	355.8

### Diels-Alder reaction with 1,3-butadiene with C=CC=C

substituent	molecule	product	reaction enthalpy (kJ/mol)
dihydroxyboryl	C=CC(=O)CB(O)O	O=C(CB(O)O)C1CC=CCC1	-159.2
4-(trifluoromethyl)phenyl	C=CC(=O)Cc1ccc(C(F)(F)F)cc1	O=C(Cc1ccc(C(F)(F)F)cc1)C1CC=CCC1	-165.1
cyclopropyl	C=CC(=O)CC1CC1	O=C(CC1CC1)C1CC=CCC1	-161.2
methyl	C=CC(=O)CC	CCC(=O)C1CC=CCC1	-162.5
cyano	C=CC(=O)CC#N	N#CCC(=O)C1CC=CCC1	-167.9
methylsulfonyl	C=CC(=O)CS(C)(=O)=O	CS(=O)(=O)CC(=O)C1CC=CCC1	-167.0
fluoromethyl	C=CC(=O)CCF	O=C(CCF)C1CC=CCC1	-162.4
2-furyl	C=CC(=O)Cc1ccco1	O=C(Cc1ccco1)C1CC=CCC1	-166.8